Isomers, calculated (gas phase, 298.15 K)

C15H21N5O2S (±0.3 kcal/mol):

isomer,ΔH relative to the lowest isomer listed (kcal/mol)
CN(C)c1nc2ocnc2cc1[C@H](O)[C@H]1N[C@@H]2NCCC[C@H]2S1,1.6
CN(C)c1nc2ocnc2cc1[C@H](O)[C@H]1N[C@H]2NCCC[C@H]2S1,0.0
CN(C)c1nc2ocnc2cc1[C@H](O)[C@H]1N[C@H]2NCCC[C@@H]2S1,1.2
CN(C)c1nc2ocnc2cc1[C@H](O)[C@H]1N[C@@H]2NCCC[C@@H]2S1,4.3

C9H14N4 (±0.2 kcal/mol):

isomer,ΔH relative to the lowest isomer listed (kcal/mol)
C1C[C@H]2Cc3nn[nH]c3CC[C@@H]2N1,0.0
C1C[C@H]2Cc3nn[nH]c3CC[C@H]2N1,1.0

C4H12NOPSi (±0.18 kcal/mol):

isomer,ΔH relative to the lowest isomer listed (kcal/mol)
CP(C)C/C([SiH3])=N/O,0.0
CP(C)C/C([SiH3])=N\O,0.6

C10H17BrO3 (±0.2 kcal/mol):

isomer,ΔH relative to the lowest isomer listed (kcal/mol)
CCCCO[C@]1(Br)CC[C@H]1C(=O)OC,0.4
CCCCO[C@]1(Br)CC[C@@H]1C(=O)OC,0.0

C8H17BO4 (±0.2 kcal/mol):

isomer,ΔH relative to the lowest isomer listed (kcal/mol)
CC(C)(C)OB(O)[C@H]1CCO[C@@H]1O,2.9
CC(C)(C)OB(O)[C@H]1CCO[C@H]1O,0.0

C5H9NO3 (±0.4 kcal/mol):

isomer,ΔH relative to the lowest isomer listed (kcal/mol)
COC[C@H]1O[C@@H]1C(N)=O,5.0
CC(C)[C@H]1O[C@@H]1[N+](=O)[O-],63.5
COC(=O)[C@H]1N[C@@H]1OC,9.8
CO[C@H]1O[C@H]1NC(C)=O,1.4
CO[C@H]1N[C@H]1CC(=O)O,0.0
COC[C@H]1N[C@@H]1C(=O)O,2.2